Enthalpies of isomers of C14H25N3O3S4, computed (isolated molecules, 298.15 K, machine-learned potential, ±1.4 kJ/mol)

isomer,enthalpy above the lowest of these (kJ/mol)
NC(=O)N1C[C@@H]2CCCCC[C@H]2C[C@H]1SC1(S(N)(=O)=O)SCCS1,16.6
NC(=O)N1C[C@@H]2CCCCC[C@@H]2C[C@H]1SC1(S(N)(=O)=O)SCCS1,3.2
NC(=O)N1C[C@@H]2CCCCC[C@@H]2C[C@@H]1SC1(S(N)(=O)=O)SCCS1,10.0
NC(=O)N1C[C@@H]2CCCCC[C@H]2C[C@@H]1SC1(S(N)(=O)=O)SCCS1,0.0